Relaxed molecules, calculated positions (Å). Atoms in no particular order

C1: at (1.957, -0.739, 1.591)
H2: at (-2.533, 1.919, -1.399)
H3: at (0.084, 1.493, -0.500)
C4: at (2.802, 0.727, -0.465)
O5: at (0.201, -2.346, 1.850)
H6: at (3.125, 1.310, -1.291)
C7: at (-1.920, -0.111, -1.091)
H8: at (-1.702, -0.296, -2.146)
H9: at (-2.941, -0.470, -0.921)
C10: at (-0.991, -0.943, -0.273)
H11: at (2.623, -1.572, 1.801)
H12: at (-0.914, -2.008, -0.504)
H13: at (-2.055, 1.556, 0.261)
C14: at (-1.815, 1.374, -0.791)
H15: at (1.907, -0.123, 2.493)
N16: at (-0.284, -0.430, 0.653)
C17: at (0.561, -1.299, 1.374)
C18: at (2.436, 0.068, 0.474)
O19: at (-0.541, 1.891, -1.115)

SMILES: C#CCC(=O)/N=C/CCO

H1: at (-0.037, 2.708, 0.331)
C2: at (-0.094, 1.049, -1.106)
C3: at (0.062, 2.447, -0.715)
O4: at (-1.238, -2.138, -0.854)
H5: at (1.678, -0.008, 0.528)
H6: at (-0.076, -2.327, 1.448)
H7: at (-2.369, -0.478, -0.947)
C8: at (0.706, -1.583, 1.580)
H9: at (-0.844, 0.472, 0.777)
C10: at (-1.416, -0.957, -0.667)
C11: at (-0.380, -0.022, -0.082)
H12: at (0.660, 3.112, -1.323)
H13: at (1.634, -2.075, 1.864)
F14: at (0.331, -0.761, 2.642)
O15: at (-1.144, 1.988, -1.337)
C16: at (0.892, -0.742, 0.341)
H17: at (0.402, 0.713, -2.012)
H18: at (1.231, -1.397, -0.465)

SMILES: O=C[C@@H](CCF)[C@@H]1CO1

H1: at (0.247, -2.326, 2.291)
C2: at (0.455, -1.269, 2.083)
O3: at (-2.407, 2.276, -1.391)
C4: at (1.469, -1.178, 0.964)
C5: at (2.072, 0.569, -0.497)
H6: at (-0.566, 0.103, -2.733)
O7: at (0.882, 0.598, -1.234)
C8: at (-1.564, -1.224, 0.871)
O9: at (-0.744, -0.576, 1.818)
H10: at (-0.285, 1.390, 0.295)
H11: at (-1.788, -2.249, 1.182)
H12: at (-3.129, 2.129, -2.006)
H13: at (2.333, -1.802, 1.212)
H14: at (-1.110, -1.248, -0.123)
O15: at (-1.401, 0.579, -2.680)
O16: at (1.881, 0.173, 0.826)
C17: at (-0.054, 1.576, -0.756)
B18: at (-1.346, 1.471, -1.655)
H19: at (-2.491, -0.659, 0.816)
H20: at (0.873, -0.814, 2.979)
H21: at (0.392, 2.575, -0.821)
H22: at (2.515, 1.564, -0.443)
H23: at (2.729, -0.121, -1.030)
H24: at (1.040, -1.539, 0.028)

SMILES: COCCOCOCB(O)O